# Calculated proton affinities (gas phase, 298.15 K, from a machine-learned potential, ±0.02 eV)

## CP(C)OCCC1CCNCS1

{"ion_formed": "C[PH+](C)OCCC1CCNCS1", "atom": "P", "proton_affinity_ev": 10.210}
{"ion_formed": "CP(C)OCCC1CC[NH2+]CS1", "atom": "N", "proton_affinity_ev": 9.775}
{"ion_formed": "CP(C)OCCC1CCNC[SH+]1", "atom": "S", "proton_affinity_ev": 9.265}

## Cc1nc(C(N)=O)cs1

{"ion_formed": "Cc1nc(C(N)=[OH+])cs1", "atom": "O", "proton_affinity_ev": 9.319}

## CC(=O)OCCC(C)C#N

{"ion_formed": "CC(=[OH+])OCCC(C)C#N", "atom": "O", "proton_affinity_ev": 8.764}
{"ion_formed": "CC(=O)OCCC(C)C#[NH+]", "atom": "N", "proton_affinity_ev": 8.357}
{"ion_formed": "CC(=O)[OH+]CCC(C)C#N", "atom": "O", "proton_affinity_ev": 8.125}